Geometry of C=C[C@@H]1C[C@H](S(C)(=O)=O)CC[C@H]1C=O, C10H16O3S, calculated (gas phase, Å, at the energy minimum)

Rotational constants (GHz): 1.100, 0.356, 0.294

30
C=C[C@@H]1C[C@H](S(C)(=O)=O)CC[C@H]1C=O
C 1.3092 0.3363 -3.7635
H -1.3638 -2.8364 2.5689
C 0.0007 -1.2330 2.5142
H 0.4333 -0.2165 -4.0920
O 2.1005 -1.6775 -2.3400
H 1.6185 -0.1932 0.6289
H -0.3287 1.7657 -1.9448
S 1.8341 -0.2751 -2.1901
H -0.0433 1.3871 1.7995
O 2.8613 0.5989 -1.6972
C -2.0362 0.9195 2.2960
H 1.1143 1.4022 -3.7009
H -1.8290 0.6081 3.3333
O -3.1418 1.2877 1.9774
C -0.4120 -0.6364 1.2019
C 0.4006 -0.1061 -1.1349
H -2.0780 0.9053 -0.4239
H 0.8233 -0.7383 3.0231
C -0.8716 0.8306 1.3401
H 1.0472 -1.7669 0.0845
H -1.2524 -1.2160 0.8039
C 0.7572 -0.7252 0.2147
C -0.0394 1.3442 -0.9816
C -0.5466 -2.3196 3.0550
H -0.3805 -0.6996 -1.6191
C -1.2138 1.4330 -0.0140
H -1.5216 2.4707 0.1112
H 2.1443 0.1452 -4.4334
H -0.1920 -2.7215 3.9928
H 0.8061 1.9269 -0.6100